Calculated positions (Å), a relaxed molecule. Atoms in the order of the SMILES, hydrogens last

## COC(=O)[C@@H]1NC(=O)[C@H]1[C@H]1CO1

21
COC(=O)[C@@H]1NC(=O)[C@H]1[C@H]1CO1
C -2.36 0.52 2.68
O -1.33 0.71 1.70
C -1.66 0.28 0.47
O -2.72 -0.21 0.18
C -0.51 0.50 -0.48
N -0.75 0.03 -1.83
C 0.24 -0.91 -1.84
O 0.64 -1.69 -2.66
C 0.63 -0.56 -0.38
C 2.01 -0.02 -0.16
C 3.11 -0.35 -1.06
O 2.45 0.93 -1.13
H -1.94 0.91 3.61
H -3.25 1.07 2.40
H -2.60 -0.53 2.78
H -0.15 1.52 -0.41
H -1.49 0.23 -2.48
H 0.41 -1.37 0.30
H 2.24 0.26 0.87
H 2.92 -1.00 -1.90
H 4.13 -0.31 -0.68